# Calculated enthalpies of isomers (isolated molecules, 298.15 K)

## C4H5NO2 (±1.4 kJ/mol)

isomer	relative enthalpy (kJ/mol)
C[C@H]1C=C1[N+](=O)[O-]	475
COc1cnco1	48
N#C[C@H]1O[C@@H]1CO	115
C=C/C=C/[N+](=O)[O-]	302
[C-]#[N+]CCC(=O)O	0
N#CCOCC=O	76
C#CCC(=O)NO	224
COCC(=O)C#N	84

## C11H10O4 (±3 kJ/mol)

isomer	relative enthalpy (kJ/mol)
COc1ccc2cc(OC(C)=O)oc2c1	75
COC(=O)c1ccc2cc(CO)oc2c1	34
O=C(CC(=O)C(=O)O)Cc1ccccc1	0

## C7H13NO (±0.8 kJ/mol)

isomer	relative enthalpy (kJ/mol)
C=C(C)/C=N\CCOC	29
C=C(C)/C=N/CCOC	0

## C14H20N6O (±4 kJ/mol)

isomer	relative enthalpy (kJ/mol)
N[C@@H]1CC[C@@H](Cc2c[nH]cc2CC(=O)c2nnn[nH]2)CC1	112
Cc1ccc(N(N)[C@H](C)CNC(=O)Nc2ccn[nH]2)cc1	50
Cn1ncnc1C(=O)N(CN)c1ccc(C(C)(C)C)nc1	0